## Isomers, calculated (isolated molecules, 298.15 K)

### C7H9F3 (±0.2 kcal/mol)

| isomer | relative enthalpy (kcal/mol) |
| --- | --- |
| FC(F)(F)/C=C/CC1CC1 | 0.0 |
| FC(F)(F)/C=C\CC1CC1 | 2.4 |

### C15H19N5O3S (±0.3 kcal/mol)

| isomer | relative enthalpy (kcal/mol) |
| --- | --- |
| CS(=O)(=O)[C@H]1c2[nH]ccc2C[C@H](/C=N\O)[C@H]1NCc1ccnnc1 | 1.1 |
| CS(=O)(=O)[C@H]1c2[nH]ccc2C[C@H](/C=N/O)[C@@H]1NCc1ccnnc1 | 0.7 |
| CS(=O)(=O)[C@H]1c2[nH]ccc2C[C@H](/C=N\O)[C@@H]1NCc1ccnnc1 | 0.0 |
| CS(=O)(=O)[C@H]1c2[nH]ccc2C[C@@H](/C=N/O)[C@H]1NCc1ccnnc1 | 3.6 |

### C6H10O3S (±0.5 kcal/mol)

| isomer | relative enthalpy (kcal/mol) |
| --- | --- |
| COCCOC(=O)/C=C\S | 4.3 |
| CSCOC(=O)/C=C/CO | 0.0 |

### C8H9F3O (±0.2 kcal/mol)

| isomer | relative enthalpy (kcal/mol) |
| --- | --- |
| C#C[C@H]1CCC[C@H](C(F)(F)F)O1 | 2.1 |
| C#C[C@H]1CCC[C@@H](C(F)(F)F)O1 | 0.0 |

### C6H13BO3S (±0.2 kcal/mol)

| isomer | relative enthalpy (kcal/mol) |
| --- | --- |
| C[C@]1(B(O)O)CSC[C@@H](O)C1 | 0.2 |
| C[C@]1(B(O)O)CSC[C@H](O)C1 | 0.0 |

### C10H16N6O7S (±1 kcal/mol)

| isomer | relative enthalpy (kcal/mol) |
| --- | --- |
| CS(=O)(=O)[C@](O)(Cc1nc(/C(=N\OCCO)C(N)=O)n[nH]1)C(N)=O | 0.0 |
| COC(=O)c1nnn(C(=O)N([C@H](C)O)C2(OCS(N)(=O)=O)CC2)n1 | 30.2 |
| CN(CS(C)(=O)=O)[C@]1(C)O[C@@]1(C)NC(=O)N(C(=O)O)c1nnon1 | 39.7 |

### C17H18FNO (±0.3 kcal/mol)

| isomer | relative enthalpy (kcal/mol) |
| --- | --- |
| O=C(N[C@H]1CCCC[C@H]1F)c1cccc2ccccc12 | 0.0 |
| O=C(N[C@H]1CCCC[C@@H]1F)c1cccc2ccccc12 | 1.5 |

### C15H17FO (±0.3 kcal/mol)

| isomer | relative enthalpy (kcal/mol) |
| --- | --- |
| C=C/C=C(/C(=O)c1ccc(F)cc1)C(C)(C)C | 3.8 |
| C=C/C=C(\C(=O)c1ccc(F)cc1)C(C)(C)C | 0.0 |